**Computed bond lengths and angles (gas phase, atoms numbered as in the SMILES, hydrogens last)**

**NC[C@@H]1CC[C@@H](COc2ccccc2)O1**

bond     length (Å)
N1-C2    1.457
C2-C3    1.513
C3-C4    1.518
C4-C5    1.528
C5-C6    1.539
C6-C7    1.518
C7-O8    1.421
O8-C9    1.366
C9:C10   1.392
C10:C11  1.394
C11:C12  1.388
C12:C13  1.393
C13:C14  1.386
C6-O15   1.428
O15-C3   1.430
C14:C9   1.396
N1-H16   1.012
N1-H17   1.013
C2-H18   1.092
C2-H19   1.091
C3-H20   1.099
C4-H21   1.088
C4-H22   1.092
C5-H23   1.089
C5-H24   1.088
C6-H25   1.093
C7-H26   1.090
C7-H27   1.091
C10-H28  1.078
C11-H29  1.081
C12-H30  1.080
C13-H31  1.081
C14-H32  1.081

angle       value (degrees)
N1-C2-C3    115.2
C2-C3-C4    115.8
C2-C3-O15   108.3
C4-C3-O15   103.7
C3-C4-C5    101.9
C4-C5-C6    103.4
C5-C6-C7    113.5
C5-C6-O15   106.6
C7-C6-O15   111.2
C6-C7-O8    113.0
C7-O8-C9    119.9
O8-C9-C10   124.9
O8-C9-C14   115.0
C10-C9-C14  120.0

**NC[C@@H]1CC[C@H](COc2ccccc2)O1**

bond     length (Å)
N1-C2    1.460
C2-C3    1.516
C3-C4    1.521
C4-C5    1.525
C5-C6    1.524
C6-C7    1.516
C7-O8    1.417
O8-C9    1.360
C9:C10   1.392
C10:C11  1.395
C11:C12  1.386
C12:C13  1.394
C13:C14  1.385
C6-O15   1.428
O15-C3   1.436
C14:C9   1.396
N1-H16   1.012
N1-H17   1.010
C2-H18   1.091
C2-H19   1.095
C3-H20   1.096
C4-H21   1.088
C4-H22   1.089
C5-H23   1.090
C5-H24   1.088
C6-H25   1.091
C7-H26   1.093
C7-H27   1.094
C10-H28  1.079
C11-H29  1.081
C12-H30  1.080
C13-H31  1.081
C14-H32  1.080

angle       value (degrees)
N1-C2-C3    110.3
C2-C3-C4    115.6
C2-C3-O15   108.2
C4-C3-O15   105.7
C3-C4-C5    102.0
C4-C5-C6    102.0
C5-C6-C7    112.8
C5-C6-O15   106.1
C7-C6-O15   107.8
C6-C7-O8    107.0
C7-O8-C9    117.5
O8-C9-C10   124.2
O8-C9-C14   115.7
C10-C9-C14  120.1

**N#CC[C@@H](Cl)C1CCC1**

bond    length (Å)
N1#C2   1.156
C2-C3   1.463
C3-C4   1.529
C4-Cl5  1.794
C4-C6   1.512
C6-C7   1.545
C7-C8   1.546
C8-C9   1.545
C9-C6   1.542
C3-H10  1.090
C3-H11  1.088
C4-H12  1.088
C6-H13  1.093
C7-H14  1.089
C7-H15  1.088
C8-H16  1.086
C8-H17  1.088
C9-H18  1.087
C9-H19  1.089

angle      value (degrees)
N1-C2-C3   178.4
C2-C3-C4   111.0
C3-C4-Cl5  106.8
C3-C4-C6   112.4
Cl5-C4-C6  111.8
C4-C6-C7   120.2
C4-C6-C9   120.4
C7-C6-C9   88.7
C6-C7-C8   87.8
C7-C8-C9   88.6
C8-C9-C6   88.0

**CC(=O)N[C@@H]1COCN(C/N=C/c2noc(C(N)=O)n2)C1**

bond     length (Å)
C1-C2    1.508
C2=O3    1.217
C2-N4    1.365
N4-C5    1.444
C5-C6    1.528
C6-O7    1.416
O7-C8    1.416
C8-N9    1.441
N9-C10   1.453
C10-N11  1.454
N11=C12  1.267
C12-C13  1.464
C13:N14  1.310
N14:O15  1.390
O15:C16  1.331
C16-C17  1.499
C17-N18  1.348
C17=O19  1.210
C16:N20  1.294
N9-C21   1.457
C21-C5   1.526
N20:C13  1.375
C1-H22   1.086
C1-H23   1.089
C1-H24   1.088
N4-H25   1.004
C5-H26   1.090
C6-H27   1.100
C6-H28   1.087
C8-H29   1.096
C8-H30   1.087
C10-H31  1.094
C10-H32  1.091
C12-H33  1.089
N18-H34  1.004
N18-H35  1.003
C21-H36  1.096
C21-H37  1.089

angle       value (degrees)
C1-C2-O3    122.4
C1-C2-N4    115.5
O3-C2-N4    122.1
C2-N4-C5    121.9
N4-C5-C6    111.3
N4-C5-C21   110.6
C6-C5-C21   109.0
C5-C6-O7    110.9
C6-O7-C8    110.4
O7-C8-N9    113.4
C8-N9-C10   112.7
C8-N9-C21   110.2
C10-N9-C21  114.3
N9-C10-N11  116.0